## Enthalpies of isomers (calculated, gas phase, 298.15 K, ±0.9 kJ/mol)

### C6H12O2

isomer: ΔH relative to the lowest isomer listed (kJ/mol)
CO/C=C/CCCO: 4.4
CO/C=C\CCCO: 0.0

### C11H13N3O2S

C[S@](=O)CNC(=O)[C@H](N)c1ccc(C#N)cc1: 0.0
C[S@](=O)CNC(=O)[C@@H](N)c1ccc(C#N)cc1: 6.2